## Isomers (calculated, isolated molecules, 298.15 K)

### C11H11ClS (±0.02 eV)

{"isomer": "CSC=C=CCc1ccc(Cl)cc1", "relative_enthalpy_ev": 0.520}
{"isomer": "CSCC=C=Cc1ccc(Cl)cc1", "relative_enthalpy_ev": 0.430}
{"isomer": "CSC1=C[C@H](c2ccc(Cl)cc2)C1", "relative_enthalpy_ev": 0.212}
{"isomer": "C=CS[C@H](C=C)c1ccc(Cl)cc1", "relative_enthalpy_ev": 0.183}
{"isomer": "C=CCS/C=C/c1ccc(Cl)cc1", "relative_enthalpy_ev": 0.000}

### C10H16N2O2SSi (±0.011 eV)

{"isomer": "COC[Si@](C)(C#Cc1ncsn1)[C@H](C)CO", "relative_enthalpy_ev": 0.060}
{"isomer": "COC[Si@](C)(C#Cc1ncsn1)[C@@H](C)CO", "relative_enthalpy_ev": 0.000}

### C16H13NO2S (±0.04 eV)

{"isomer": "COC(=O)c1cccc(NC#Cc2ccccc2)c1S", "relative_enthalpy_ev": 1.631}
{"isomer": "O=S(=O)(Nc1ccccc1)c1ccc2ccccc2c1", "relative_enthalpy_ev": 0.000}

### C11H14N2O3 (±0.03 eV)

{"isomer": "O=[N+]([O-])N1CCO[C@H](Cc2ccccc2)C1", "relative_enthalpy_ev": 4.672}
{"isomer": "O=[N+]([O-])[C@H]1CN(Cc2ccccc2)CCO1", "relative_enthalpy_ev": 4.454}
{"isomer": "CC(=O)NCNC(=O)OCc1ccccc1", "relative_enthalpy_ev": 0.087}
{"isomer": "NC(=O)COC(=O)NCCc1ccccc1", "relative_enthalpy_ev": 0.047}
{"isomer": "NC(=O)CNC(=O)OCCc1ccccc1", "relative_enthalpy_ev": 0.000}